Calculated bonds broken and formed (isolated molecules, 298.15 K, bond dissociation enthalpies in kJ/mol, machine-learned potential, ±2 kJ/mol)

OCCn1ncc(F)n1 + chlorine (ClCl) -> OC(Cl)Cn1ncc(F)n1 + hydrogen chloride (Cl): ΔH -137.4 kJ/mol
  broken: C-H in OCCn1ncc(F)n1 397.6, Cl-Cl in chlorine (ClCl) 242.0
  formed: C-Cl in OC(Cl)Cn1ncc(F)n1 345.9, H-Cl in hydrogen chloride (Cl) 431.1

OCOc1ccccn1 + hydrogen chloride (Cl) -> OCCl + 2-hydroxypyridine (Oc1ccccn1): ΔH 12.9 kJ/mol
  broken: C-O in OCOc1ccccn1 336.4, Cl-H in hydrogen chloride (Cl) 431.1
  formed: C-Cl in OCCl 348.1, O-H in 2-hydroxypyridine (Oc1ccccn1) 406.5